**Calculated conformers (gas phase, atoms numbered as in the SMILES, hydrogens last, ±0.1 kcal/mol)**

**OB(O)[C@H](CCn1ncnc1F)c1nc[nH]n1**

conformer,shape,energy above the lowest (kcal/mol)
1,H18-O1-B2-O3 177°; O1-B2-O3-H19 1°; O1-B2-C4-C5 115°; B2-C4-C5-C6 -55°; C4-C5-C6-N7 -67°; hydrogen bond O1-H···N14 1.90 Å,0.00
2,H18-O1-B2-O3 1°; O1-B2-O3-H19 180°; O1-B2-C4-C5 -62°; B2-C4-C5-C6 71°; C4-C5-C6-N7 64°; hydrogen bond O3-H···N17 1.89 Å,2.94
3,H18-O1-B2-O3 179°; O1-B2-O3-H19 180°; O1-B2-C4-C5 105°; B2-C4-C5-C6 -58°; C4-C5-C6-N7 -177°; hydrogen bond O1-H···N14 1.93 Å,4.86
4,H18-O1-B2-O3 0°; O1-B2-O3-H19 -2°; O1-B2-C4-C5 -95°; B2-C4-C5-C6 174°; C4-C5-C6-N7 -56°,8.31
5,H18-O1-B2-O3 -3°; O1-B2-O3-H19 1°; O1-B2-C4-C5 -107°; B2-C4-C5-C6 72°; C4-C5-C6-N7 -65°,8.44

**O[C@@H]1C=C[C@H](OC(F)(F)F)C=C1**

conformer,shape,energy above the lowest (kcal/mol)
1,H13-O1-C2-C3 63°; C4-C5-O6-C7 119°; C5-O6-C7-F8 60°,0.00
2,H13-O1-C2-C3 64°; C4-C5-O6-C7 -50°; C5-O6-C7-F8 -165°,1.73

**CP(C)C[C@H](N)N=O**

conformer,shape,energy above the lowest (kcal/mol)
1,C1-P2-C4-C5 86°; P2-C4-C5-N6 -69°; C4-C5-N6-H18 -180°; C4-C5-N7-O8 120°,0.00
2,C1-P2-C4-C5 92°; P2-C4-C5-N6 59°; C4-C5-N6-H18 -54°; C4-C5-N7-O8 128°,0.52
3,C1-P2-C4-C5 -159°; P2-C4-C5-N6 -50°; C4-C5-N6-H18 -49°; C4-C5-N7-O8 124°,0.96
4,C1-P2-C4-C5 162°; P2-C4-C5-N6 49°; C4-C5-N6-H18 176°; C4-C5-N7-O8 128°,1.27
5,C1-P2-C4-C5 -161°; P2-C4-C5-N6 -48°; C4-C5-N6-H18 -50°; C4-C5-N7-O8 -106°,1.47

**C(=C/[C@H]1CCOCN1)/c1cccc2c1CCCC2**

conformer,shape,energy above the lowest (kcal/mol)
1,C1-C2-C3-C4 87°; C2-C1-C9-C10 67°; C2 on C3 equatorial,0.00
2,C1-C2-C3-C4 108°; C2-C1-C9-C10 -122°; C2 on C3 equatorial,1.74
3,C1-C2-C3-C4 90°; C2-C1-C9-C10 68°; C2 on C3 equatorial,2.62
4,C1-C2-C3-C4 -99°; C2-C1-C9-C10 80°; C2 on C3 equatorial,3.26
5,C1-C2-C3-C4 4°; C2-C1-C9-C10 -97°; C2 on C3 equatorial,4.39

**C(=C\[C@H]1CCOCN1)/c1cccc2c1CCCC2**

conformer,shape,energy above the lowest (kcal/mol)
1,C1-C2-C3-C4 4°; C2-C1-C9-C10 -33°; C2 on C3 equatorial,0.00
2,C1-C2-C3-C4 2°; C2-C1-C9-C10 35°; C2 on C3 equatorial,0.35
3,C1-C2-C3-C4 109°; C2-C1-C9-C10 -38°; C2 on C3 equatorial,0.97
4,C1-C2-C3-C4 -136°; C2-C1-C9-C10 147°; C2 on C3 equatorial,1.66

**CNc1ccc(C(=O)c2cnco2)cc1**

conformer,shape,energy above the lowest (kcal/mol)
1,C1-N2-C3-C4 -166°; C5-C6-C7-O8 16°; C6-C7-C9-C10 -168°,0.00
2,C1-N2-C3-C4 -167°; C5-C6-C7-O8 -22°; C6-C7-C9-C10 -23°,0.05
3,C1-N2-C3-C4 -14°; C5-C6-C7-O8 16°; C6-C7-C9-C10 -167°,0.13
4,C1-N2-C3-C4 -167°; C5-C6-C7-O8 154°; C6-C7-C9-C10 -22°,0.13